Enthalpies of homolysis of N#Cc1nc(Cc2ccccc2)co1, calculated (isolated molecules, 298.15 K, ±2 kJ/mol):

bond	radicals formed	enthalpy of homolysis (kJ/mol)
C-C	[C]#N + [c]1nc(Cc2ccccc2)co1	558.3
C-H	N#Cc1nc(Cc2ccccc2)[c]o1 + [H] (hydrogen atom)	512.5
C-H	N#Cc1nc(Cc2cc[c]cc2)co1 + [H] (hydrogen atom)	473.3
C-H	N#Cc1nc(Cc2[c]cccc2)co1 + [H] (hydrogen atom)	472.4
C-H	N#Cc1nc(Cc2c[c]ccc2)co1 + [H] (hydrogen atom)	472.2
C-C	N#Cc1n[c]co1 + [CH2]c1ccccc1 (benzyl radical)	421.0
C-C	[CH2]c1coc(C#N)n1 + [c]1ccccc1 (phenyl radical)	390.7
C-H	N#Cc1nc([CH]c2ccccc2)co1 + [H] (hydrogen atom)	350.1